**Tautomers (computed, gas phase, 298.15 K, ±0.4 kcal/mol)**

tautomer A	tautomer B	ΔH (A to B) (kcal/mol)	ΔG (A to B) (kcal/mol)
CC(=N)S	C=C(N)S	6.8	7.2
CC(=N)c1ccco1	C=C(N)c1ccco1	5.0	5.2
CC(=N)c1cccs1	C=C(N)c1cccs1	4.9	5.1
CC(=O)CCC(=N)N	C=C(O)CCC(=N)N	9.6	10.4
CC(=O)CCC(=N)N	CC(O)=CCC(=N)N	7.4	8.1
CC(=O)CCC=N	C=C(O)CCC=N	10.4	11.5
CC(=O)CCC=N	CC(=O)CC=CN	1.2	1.3
CC(=O)CCC=N	CC(O)=CC=CN	7.0	7.9
CC(=O)CCC=N	CC(O)=CCC=N	8.7	9.6
CC(=O)NCC(=N)O	C=C(O)NCC(N)=O	13.3	13.3
CC(=O)NCC(=N)O	CC(O)=NCC(=N)O	13.2	12.6
CC(=O)NCC(=N)O	CC(O)=NCC(N)=O	0.7	1.0
CC(=O)NCC(=N)O	C=C(O)NCC(=N)O	25.5	25.5
CC(=O)NCC=N	C=C(O)NC=CN	25.2	25.8
CC(=O)NCC=N	CC(=O)NC=CN	0.6	1.4
CC(=O)NCC=N	CC(O)=NCC=N	13.5	14.9
CC(=O)NCC=N	CC(O)=NC=CN	10.3	10.7
CC(=O)OCC(=N)O	CC(=O)OC=C(N)O	13.5	13.2
CC(=O)OCC(=N)O	C=C(O)OC=C(N)O	38.0	38.4
CC(=O)OCC(=N)O	C=C(O)OCC(=N)O	25.9	26.5
CC(=O)OCC(=N)O	C=C(O)OCC(N)=O	14.0	14.8
CC(=O)OCC=N	CC(=O)OC=CN	-0.2	-0.2
CC(=O)OCC=N	C=C(O)OC=CN	25.7	26.3
CC(=O)OCC=N	C=C(O)OCC=N	25.6	27.1
CC(C)C(=N)CCC#N	CC(C)=C(N)CCC#N	3.4	2.7
CC(C)C(=N)CCC#N	CC(C)C(N)=CCC#N	2.7	2.7
CC(C)CC(=N)C#N	CC(C)C=C(N)C#N	0.5	0.4
CC(C)CC=N	CC(C)C=CN	2.1	2.1